# Computed geometry (gas phase, Å, at the energy minimum)

## C[C@@]1(Cl)CC[C@@H](C(N)=O)[C@@](NCCO)(C(=O)CO)C1, C12H21ClN2O4

Rotational constants (GHz): 0.361, 0.333, 0.215

40
C[C@@]1(Cl)CC[C@@H](C(N)=O)[C@@](NCCO)(C(=O)CO)C1
H -0.169 2.411 -1.644
H 1.887 -1.901 2.447
H 2.758 1.753 -2.160
C -0.290 -1.463 -0.233
C -1.692 0.590 -0.711
H 0.044 0.130 3.931
C -0.142 0.617 1.237
C -1.541 -2.108 0.343
H 2.385 4.010 -1.809
C 1.011 0.015 2.028
H -2.442 -1.040 -1.872
N 0.645 0.535 -1.188
H -0.213 -1.746 -1.286
H 1.097 2.482 -0.416
O -2.308 1.471 -0.156
H 0.992 1.569 3.523
O 2.020 3.641 -2.615
C -0.339 0.081 -0.189
H 1.851 -1.700 -0.030
C 0.948 -2.002 0.504
H 1.815 0.085 4.026
H -1.231 -3.789 -0.825
H -0.053 1.702 1.218
H -2.597 -3.845 0.235
H 1.550 0.166 -0.922
C 1.818 2.254 -2.417
N -1.774 -3.374 -0.093
H -3.587 1.310 -1.696
H 0.930 -3.092 0.490
Cl 2.611 0.611 1.356
C 0.785 1.979 -1.341
C 0.968 0.482 3.470
C 1.009 -1.504 1.939
O -2.269 -1.561 1.150
C -2.223 0.025 -2.014
H -1.051 0.385 1.793
H -1.435 0.103 -2.766
O -3.372 0.709 -2.422
H 0.125 -1.847 2.485
H 1.477 1.854 -3.369

## C[C@@]1(Cl)CC[C@@H](C(N)=O)[C@](NCCO)(C(=O)CO)C1, C12H21ClN2O4

Rotational constants (GHz): 0.390, 0.272, 0.241

40
C[C@@]1(Cl)CC[C@@H](C(N)=O)[C@](NCCO)(C(=O)CO)C1
C 1.038 1.885 0.355
H 2.000 -0.131 -2.231
H 1.012 -0.115 2.090
H -1.968 -2.351 1.579
H 3.026 0.361 -0.896
H -2.380 0.091 -0.229
H 0.008 -1.794 -3.868
C 2.590 -0.509 -1.397
H -2.904 -1.534 -0.568
H -0.533 1.167 -0.726
H 1.384 3.994 0.204
H 0.539 -1.769 1.762
Cl -1.028 -1.154 3.878
H -0.790 1.504 2.954
C -1.508 0.971 2.335
H 0.465 -2.677 -2.450
O -1.423 -0.150 -2.651
O 3.587 -1.384 -1.845
N -0.054 -1.933 -2.876
H 1.238 3.152 -1.359
C -2.168 -1.287 1.440
O -0.551 3.470 -0.350
H -3.148 -1.080 1.869
C 0.377 -0.513 0.046
C -1.111 -0.488 2.189
C 0.850 3.212 -0.340
H -2.483 1.035 2.817
H -0.575 -2.354 -0.447
H 0.651 1.979 1.374
N 0.383 0.857 -0.432
C -0.793 -1.060 -2.145
H 2.107 1.677 0.434
C -2.141 -0.956 -0.046
C 1.666 -1.210 -0.425
H -1.567 1.467 1.367
H 3.518 -2.170 -1.287
C 0.271 -0.729 1.576
O 1.930 -2.346 -0.083
C -0.780 -1.298 -0.641
H -0.734 4.171 -0.975

## C[C@@]1(Cl)CC[C@H](C(N)=O)[C@@](NCCO)(C(=O)CO)C1, C12H21ClN2O4

Rotational constants (GHz): 0.404, 0.318, 0.289

40
C[C@@]1(Cl)CC[C@H](C(N)=O)[C@@](NCCO)(C(=O)CO)C1
H 2.307 -1.021 -1.794
H -1.725 -1.465 -0.922
H 2.780 1.360 0.665
C -2.690 1.469 0.570
H 0.533 2.446 0.343
C 0.528 0.060 -1.275
H -0.329 2.031 -2.683
Cl 0.604 -2.476 1.739
C 1.678 2.041 2.116
H -1.731 0.602 1.981
C -1.730 0.991 -0.513
H -0.379 2.540 1.841
H 1.628 -3.187 -0.770
H -3.691 1.408 0.148
H -1.854 -1.305 0.827
O -1.957 1.290 -1.668
H 0.419 -2.614 -1.915
H -0.302 -4.627 0.134
C 1.261 1.360 -1.588
C 0.388 1.965 1.312
H -0.037 -0.203 -2.174
C -0.524 0.123 -0.126
H 0.714 -0.039 1.484
C -0.973 -3.778 0.016
H -1.736 -3.827 0.791
C -0.195 -2.478 0.106
H 2.087 -0.832 -0.074
O -2.672 0.769 1.783
C 1.557 -1.037 -1.004
H 1.487 1.716 3.139
C -1.152 -1.293 -0.005
H -1.457 -3.846 -0.959
H -2.464 2.537 0.705
N -0.037 0.567 1.178
N 0.632 2.195 -2.438
O 2.375 1.613 -1.142
C 0.894 -2.402 -0.951
O 2.680 1.185 1.614
H 1.069 3.076 -2.642
H 2.011 3.082 2.151

## C[C@@]1(Cl)CC[C@H](C(N)=O)[C@](NCCO)(C(=O)CO)C1, C12H21ClN2O4

Rotational constants (GHz): 0.460, 0.284, 0.261

40
C[C@@]1(Cl)CC[C@H](C(N)=O)[C@](NCCO)(C(=O)CO)C1
C -0.658 0.482 -1.174
O 0.920 -1.149 2.642
C -0.563 2.380 -2.789
H -2.724 -2.018 2.404
O -1.233 -2.460 -1.809
H 0.090 3.054 -3.340
H 3.326 -0.929 2.705
H 0.474 -3.538 -1.303
H -1.241 2.973 -2.174
C 1.094 2.250 -0.906
N -1.067 -1.141 0.612
H 1.784 2.898 -1.448
Cl 1.376 0.539 -2.989
H -0.833 -0.876 3.336
H -1.181 -0.145 -1.894
C 0.895 0.439 0.833
H 0.408 2.897 -0.349
C 1.848 1.353 0.062
H -1.874 0.693 1.377
H 3.464 0.053 1.308
C -0.001 -0.413 -0.108
C 0.829 -1.543 -0.746
H -3.003 -0.329 0.482
H -3.578 -0.520 2.775
H 2.400 1.976 0.767
O -1.733 -0.606 3.565
C -2.607 -0.933 2.508
C 1.571 -0.417 1.899
H -1.149 1.802 -3.500
H -1.408 1.096 -0.671
H -1.560 -2.250 -0.919
H -0.604 -1.625 1.374
O 1.998 -1.693 -0.467
C 0.161 -2.555 -1.671
H 0.612 -2.418 -2.654
N 2.902 -0.272 2.072
H 0.208 1.074 1.404
C -2.165 -0.343 1.181
H 2.568 0.754 -0.498
C 0.254 1.462 -1.898

## C[C@@]1(Cl)CC[C@@H](Oc2ccccc2)C[C@@]1(O)C#N, C14H16ClNO2

Rotational constants (GHz): 0.880, 0.197, 0.183

34
C[C@@]1(Cl)CC[C@@H](Oc2ccccc2)C[C@@]1(O)C#N
N 2.403 -2.747 -2.317
H -2.844 -0.858 4.900
H -0.559 -0.897 5.869
C -0.706 -0.638 4.832
C 0.168 1.630 -2.270
C -0.914 1.357 -1.227
O -1.388 0.350 0.855
C -1.988 -0.617 4.285
H -1.343 2.298 -0.886
C 0.833 0.344 -2.753
H 0.431 -1.388 -3.983
C -1.083 0.026 2.148
H -0.433 0.079 -4.457
Cl 2.239 0.813 -3.796
H 0.423 1.251 0.435
C 0.377 -0.325 4.025
H 0.771 -1.221 0.335
C -0.088 -0.509 -3.609
C -0.323 0.615 -0.045
C 0.202 0.008 2.682
C 1.976 -1.725 -1.984
H -0.249 2.145 -3.134
H -0.451 -1.336 -0.923
H 1.068 0.243 2.082
H -1.729 0.764 -1.646
O 2.405 0.321 -0.874
H 1.378 -0.339 4.434
C 1.413 -0.428 -1.538
H -3.166 -0.265 2.515
C -2.179 -0.288 2.953
H -0.957 -0.832 -3.038
H 3.063 0.583 -1.530
C 0.319 -0.691 -0.501
H 0.931 2.278 -1.839

## C[C@@]1(Cl)CC[C@@H](Oc2ccccc2)C[C@]1(O)C#N, C14H16ClNO2

Rotational constants (GHz): 0.923, 0.202, 0.186

34
C[C@@]1(Cl)CC[C@@H](Oc2ccccc2)C[C@]1(O)C#N
C -1.059 -0.485 -1.673
O -1.519 0.370 0.476
H -3.217 0.631 2.300
H -3.126 2.202 4.216
C 0.630 -0.696 0.173
C 0.027 -0.833 -2.691
O 2.671 -1.837 -0.192
H -0.403 -1.348 -3.550
C -1.342 1.261 1.498
C -0.199 2.988 2.719
C 2.359 0.252 -1.253
H 0.190 -1.628 0.526
H 0.494 0.080 -3.064
H 1.380 -3.725 -1.314
C -0.459 0.176 -0.446
H 0.228 -3.587 -2.651
H 0.655 3.642 2.822
H -1.178 3.719 4.483
C 0.590 -3.114 -1.740
H -1.783 0.192 -2.125
H -0.041 1.143 -0.741
H 3.355 -2.061 -0.834
H 1.093 -0.205 1.027
C 1.103 -1.724 -2.077
H -0.231 -3.066 -1.029
C -0.245 2.106 1.639
C -2.318 2.180 3.499
H 0.572 2.099 0.934
N 2.824 1.276 -1.525
Cl 2.432 -1.939 -3.286
C -2.378 1.299 2.433
C 1.724 -1.028 -0.842
H -1.605 -1.376 -1.360
C -1.226 3.033 3.650